Calculated electron affinities of radicals (isolated molecules, 298.15 K, from a machine-learned potential, ±0.6 kcal/mol)

radical: anion | electron affinity (kcal/mol)
- N#C[CH]NC(=O)NCCO: N#C[CH-]NC(=O)NCCO | 49.2
- N#CC[N]C(=O)NCCO: N#CC[N-]C(=O)NCCO | 79.5
- N#CCNC(=O)[N]CCO: N#CCNC(=O)[N-]CCO | 75.2
- [CH2]S(=O)(=O)c1cc(C=C)nc(C(C)(C)C)n1: C=Cc1cc(S([CH2-])(=O)=O)nc(C(C)(C)C)n1 | 61.3
- [O]C(=C[N+](=O)[O-])COc1ccccc1: O=[N+]([O-])C=C([O-])COc1ccccc1 | 85.5
- [C]#Cc1cc2cccc(N(C)C)c2[nH]1: [C-]#Cc1cc2cccc(N(C)C)c2[nH]1 | 71.0
- C#CC1=Cc2cccc(N(C)C)c2[N]1: C#Cc1cc2cccc(N(C)C)c2[n-]1 | 58.5
- [CH2]C(=O)Oc1cccc(C=C)c1CO: C=Cc1cccc(OC([CH2-])=O)c1CO | 58.5
- C=Cc1cccc(OC(C)=O)c1C[O]: C=Cc1cccc(OC(C)=O)c1C[O-] | 62.4